Computed electron affinities of radicals (gas phase, 298.15 K, ±2 kJ/mol)

| radical | anion | electron affinity (kJ/mol) |
| --- | --- | --- |
| COc1cc(NCC2CC[N]CN2)ccc1C(F)(F)F | COc1cc(NCC2CC[N-]CN2)ccc1C(F)(F)F | 150.3 |
| COc1cc(NCC2CCNC[N]2)ccc1C(F)(F)F | COc1cc(NCC2CCNC[N-]2)ccc1C(F)(F)F | 184.8 |
| CS(=O)(=O)[C]1CCC(C=O)C1 | CS(=O)(=O)[C-]1CCC(C=O)C1 | 188.1 |
| CS(=O)(=O)C1CC[C](C=O)C1 | CS(=O)(=O)C1CC[C-](C=O)C1 | 213.4 |
| COc1cc([N]CC2CCNCN2)ccc1C(F)(F)F | COc1cc([N-]CC2CCNCN2)ccc1C(F)(F)F | 239.9 |
| [CH2]S(=O)(=O)C1CCC(C=O)C1 | [CH2-]S(=O)(=O)C1CCC(C=O)C1 | 241.5 |
| CC(C)c1ccc2c(c1)[N]C=C2Cl | CC(C)c1ccc2c(Cl)c[n-]c2c1 | 248.7 |
| CS(=O)(=O)[CH]NC(=O)NCBr | CS(=O)(=O)[CH-]NC(=O)NCBr | 249.5 |
| [CH2]S(=O)(=O)CNC(=O)NCBr | [CH2-]S(=O)(=O)CNC(=O)NCBr | 281.2 |
| [O]B(O)COC=CC1CC1 | [O-]B(O)COC=CC1CC1 | 323.7 |
| CS(=O)(=O)C[N]C(=O)NCBr | CS(=O)(=O)C[N-]C(=O)NCBr | 370.4 |